# Effects of one substituent, calculated (isolated molecules, 298.15 K, ±2 kJ/mol)

## Bond dissociation enthalpy

substituent: molecule; product; bond dissociation enthalpy (kJ/mol)
acetamido: CC(=O)NCNc1cccc(C(C)=O)c1; CC(=O)NC[N]c1cccc(C(C)=O)c1 + [H]; 377.8
hydroxy: CC(=O)c1cccc(NCO)c1; CC(=O)c1cccc([N]CO)c1 + [H]; 379.2
mercapto: CC(=O)c1cccc(NCS)c1; CC(=O)c1cccc([N]CS)c1 + [H]; 380.4
methoxy: COCNc1cccc(C(C)=O)c1; COC[N]c1cccc(C(C)=O)c1 + [H]; 380.7
nitro: CC(=O)c1cccc(NC[N+](=O)[O-])c1; CC(=O)c1cccc([N]C[N+](=O)[O-])c1 + [H]; 391.3

aminomethyl: NCc1ccc(ON=O)cc1; NCc1[c]cc(ON=O)cc1 + [H]; 472.3
H: nitrosooxybenzene (O=NOc1ccccc1); O=NOc1c[c]ccc1 + [H]; 472.4
trifluoromethyl: O=NOc1ccc(C(F)(F)F)cc1; O=NOc1c[c]c(C(F)(F)F)cc1 + [H]; 478.2
cyano: N#Cc1ccc(ON=O)cc1; N#Cc1[c]cc(ON=O)cc1 + [H]; 479.9
nitro: O=NOc1ccc([N+](=O)[O-])cc1; O=NOc1c[c]c([N+](=O)[O-])cc1 + [H]; 484.2

## Proton affinity

substituent: molecule; product; proton affinity (kJ/mol)
H: CSc1ccncn1; CSc1cc[nH+]cn1; 925.9
ethynyl: C#Cc1nccc(SC)n1; C#Cc1nc(SC)cc[nH+]1; 930.9
carbamoyl: CSc1ccnc(C(N)=O)n1; CSc1cc[nH+]c(C(N)=O)n1; 945.2
4-methoxyphenyl: COc1ccc(-c2nccc(SC)n2)cc1; COc1ccc(-c2nc(SC)cc[nH+]2)cc1; 963.8
acetamido: CSc1ccnc(NC(C)=O)n1; CSc1cc[nH+]c(NC(C)=O)n1; 973.9